Conformers of CO/C(Cc1ccc(C#N)cc1)=N\CSC, computed (isolated molecules, atoms numbered as in the SMILES, hydrogens last, machine-learned potential, ±0.004 eV)

| conformer | shape | energy above the lowest (eV) |
| --- | --- | --- |
| 1 | C1-O2-C3-C4 14°; O2-C3-C4-C5 70°; C3-C4-C5-C6 25°; C3-N13-C14-S15 -88°; N13-C14-S15-C16 -67° | 0.000 |
| 2 | C1-O2-C3-C4 -14°; O2-C3-C4-C5 -72°; C3-C4-C5-C6 137°; C3-N13-C14-S15 -106°; N13-C14-S15-C16 67° | 0.070 |
| 3 | C1-O2-C3-C4 -8°; O2-C3-C4-C5 -76°; C3-C4-C5-C6 -46°; C3-N13-C14-S15 -174°; N13-C14-S15-C16 -63° | 0.078 |
| 4 | C1-O2-C3-C4 0°; O2-C3-C4-C5 178°; C3-C4-C5-C6 -84°; C3-N13-C14-S15 -88°; N13-C14-S15-C16 -65° | 0.082 |